# Bond dissociation enthalpy by substituent (calculated, gas phase, 298.15 K, ±0.5 kcal/mol)

{"substituent": "amino", "molecule": "Nc1ccc(N)[nH]1", "product": "NC1=CC=C(N)[N]1 + [H]", "bond_dissociation_enthalpy_kcal_per_mol": 67.2}
{"substituent": "mercapto", "molecule": "Nc1ccc(S)[nH]1", "product": "NC1=CC=C(S)[N]1 + [H]", "bond_dissociation_enthalpy_kcal_per_mol": 74.4}
{"substituent": "tert-butyl", "molecule": "CC(C)(C)c1ccc(N)[nH]1", "product": "CC(C)(C)C1=CC=C(N)[N]1 + [H]", "bond_dissociation_enthalpy_kcal_per_mol": 76.3}
{"substituent": "H", "molecule": "Nc1ccc[nH]1", "product": "NC1=CC=C[N]1 + [H]", "bond_dissociation_enthalpy_kcal_per_mol": 78.7}
{"substituent": "cyano", "molecule": "N#Cc1ccc(N)[nH]1", "product": "N#CC1=CC=C(N)[N]1 + [H]", "bond_dissociation_enthalpy_kcal_per_mol": 79.2}

{"substituent": "amino", "molecule": "N#CN1CCC(N)CC1", "product": "N#CN1[CH]CC(N)CC1 + [H]", "bond_dissociation_enthalpy_kcal_per_mol": 94.5}
{"substituent": "vinyl", "molecule": "C=CC1CCN(C#N)CC1", "product": "C=CC1C[CH]N(C#N)CC1 + [H]", "bond_dissociation_enthalpy_kcal_per_mol": 94.7}
{"substituent": "aminomethyl", "molecule": "N#CN1CCC(CN)CC1", "product": "N#CN1[CH]CC(CN)CC1 + [H]", "bond_dissociation_enthalpy_kcal_per_mol": 94.7}
{"substituent": "hydroxy", "molecule": "N#CN1CCC(O)CC1", "product": "N#CN1[CH]CC(O)CC1 + [H]", "bond_dissociation_enthalpy_kcal_per_mol": 95.7}
{"substituent": "phenyl", "molecule": "N#CN1CCC(c2ccccc2)CC1", "product": "N#CN1[CH]CC(c2ccccc2)CC1 + [H]", "bond_dissociation_enthalpy_kcal_per_mol": 98.9}